Conformers of CC(C)(C)/C=C/CB(O)O, calculated (gas phase, atoms numbered as in the SMILES, hydrogens last, ±0.4 kJ/mol)

conformer	shape	energy above the lowest (kJ/mol)
1	C1-C2-C5-C6 1°; C5-C6-C7-B8 96°; C6-C7-B8-O9 159°; C7-B8-O9-H24 177°; C7-B8-O10-H25 2°	0.0
2	C1-C2-C5-C6 0°; C5-C6-C7-B8 123°; C6-C7-B8-O9 -144°; C7-B8-O9-H24 3°; C7-B8-O10-H25 178°	8.1
3	C1-C2-C5-C6 -1°; C5-C6-C7-B8 -97°; C6-C7-B8-O9 -158°; C7-B8-O9-H24 3°; C7-B8-O10-H25 -2°	8.7